Isomers (computed, gas phase, 298.15 K)

**C13H15N5O3 (±0.9 kcal/mol)**

{"isomer": "CC(=O)Nc1occc1NC(=O)N[C@@H](N)c1ccncc1", "enthalpy_above_the_lowest_of_these_kcal_per_mol": 0.0}
{"isomer": "CC(=O)n1ccc(C(=O)Oc2c(C)cc(NN)cc2N)n1", "enthalpy_above_the_lowest_of_these_kcal_per_mol": 27.2}
{"isomer": "Cc1ccccc1/N=C\\Nc1n[nH]c(CO)c1/C(O)=N/O", "enthalpy_above_the_lowest_of_these_kcal_per_mol": 48.4}
{"isomer": "CN[C@@H]1c2[nH]nnc2[C@H]([N+](=O)[O-])C[C@H]1Oc1ccccc1", "enthalpy_above_the_lowest_of_these_kcal_per_mol": 99.2}
{"isomer": "CCC#C[C@@H]1CCc2cnn(COc3nnno3)c2[C@@H]1O", "enthalpy_above_the_lowest_of_these_kcal_per_mol": 110.0}

**C5H10N2O3 (±0.2 kcal/mol)**

{"isomer": "CO/C(CO)=N/CC(N)=O", "enthalpy_above_the_lowest_of_these_kcal_per_mol": 0.0}
{"isomer": "CO/C(CO)=N\\CC(N)=O", "enthalpy_above_the_lowest_of_these_kcal_per_mol": 1.0}

**C6H10BrNO (±0.4 kcal/mol)**

{"isomer": "NC(=O)[C@@H]1CC[C@@H](Br)C1", "enthalpy_above_the_lowest_of_these_kcal_per_mol": 0.0}
{"isomer": "NC(=O)[C@@H]1CCC[C@H]1Br", "enthalpy_above_the_lowest_of_these_kcal_per_mol": 0.5}
{"isomer": "CC(C)[C@@](O)(C#N)CBr", "enthalpy_above_the_lowest_of_these_kcal_per_mol": 23.3}
{"isomer": "NCCC(=O)/C=C/CBr", "enthalpy_above_the_lowest_of_these_kcal_per_mol": 33.5}
{"isomer": "NCC/C=C/C(=O)CBr", "enthalpy_above_the_lowest_of_these_kcal_per_mol": 36.0}
{"isomer": "CC(=O)CN(C)/C=C/Br", "enthalpy_above_the_lowest_of_these_kcal_per_mol": 43.7}
{"isomer": "C=C[C@@H](CO)N/C=C\\Br", "enthalpy_above_the_lowest_of_these_kcal_per_mol": 51.4}
{"isomer": "C=CO[C@@H](Br)/C=C/CN", "enthalpy_above_the_lowest_of_these_kcal_per_mol": 56.7}
{"isomer": "C=C[C@@H](Br)O/C=C/CN", "enthalpy_above_the_lowest_of_these_kcal_per_mol": 58.1}
{"isomer": "C=C(CN)CO/C=C\\Br", "enthalpy_above_the_lowest_of_these_kcal_per_mol": 60.9}
{"isomer": "O/N=C(\\Br)CC1CCC1", "enthalpy_above_the_lowest_of_these_kcal_per_mol": 71.4}
{"isomer": "O/N=C(/CBr)C1CCC1", "enthalpy_above_the_lowest_of_these_kcal_per_mol": 71.4}

**C9H11N5O5S (±0.3 kcal/mol)**

{"isomer": "CCOC(=O)[C@@H](O)c1nnc2c(n1)S[C@H]2NC[N+](=O)[O-]", "enthalpy_above_the_lowest_of_these_kcal_per_mol": 0.0}
{"isomer": "CCOC(=O)[C@@H](O)c1nnc2c(n1)S[C@@H]2NC[N+](=O)[O-]", "enthalpy_above_the_lowest_of_these_kcal_per_mol": 0.7}

**C6H11BrO2S (±0.2 kcal/mol)**

{"isomer": "CC(=O)C[C@@H](Br)C[S@](C)=O", "enthalpy_above_the_lowest_of_these_kcal_per_mol": 0.0}
{"isomer": "CC(=O)C[C@@H](Br)C[S@@](C)=O", "enthalpy_above_the_lowest_of_these_kcal_per_mol": 0.7}

**C15H20N2O4 (±0.3 kcal/mol)**

{"isomer": "NC(=O)[C@@H]1CCC[C@H](OCc2ccccc2)[C@@H]([N+](=O)[O-])C1", "enthalpy_above_the_lowest_of_these_kcal_per_mol": 0.0}
{"isomer": "NC(=O)[C@@H]1CCC[C@@H](OCc2ccccc2)[C@@H]([N+](=O)[O-])C1", "enthalpy_above_the_lowest_of_these_kcal_per_mol": 0.6}
{"isomer": "NC(=O)[C@@H]1CCC[C@@H](OCc2ccccc2)[C@H]([N+](=O)[O-])C1", "enthalpy_above_the_lowest_of_these_kcal_per_mol": 0.8}
{"isomer": "NC(=O)[C@@H]1CCC[C@H](OCc2ccccc2)[C@H]([N+](=O)[O-])C1", "enthalpy_above_the_lowest_of_these_kcal_per_mol": 1.0}